Geometry and vibrations of O=C[C@H](S)/C=C\C1CCC1, C8H12OS (calculated, gas phase, Å, at the energy minimum)

22
O=C[C@H](S)/C=C\C1CCC1
O -2.425 -3.334 -0.274
C -1.572 -3.037 0.523
C -0.402 -2.139 0.201
S 1.080 -3.213 0.183
C -0.204 -1.117 1.273
C 0.053 0.181 1.079
C 0.224 0.894 -0.212
C -0.611 2.179 -0.453
C 0.622 2.802 -1.138
C 1.492 1.770 -0.390
H -1.576 -3.436 1.553
H -0.550 -1.701 -0.781
H 0.612 -4.091 -0.715
H -0.271 -1.490 2.289
H 0.163 0.802 1.963
H 0.124 0.225 -1.065
H -1.533 2.081 -1.022
H -0.827 2.673 0.496
H 0.822 3.857 -0.968
H 0.617 2.609 -2.210
H 1.823 2.158 0.574
H 2.340 1.327 -0.906

Frequencies (harmonic, cm-1): 13, 36, 76, 95, 137, 175, 258, 286, 304, 321, 360, 499, 518, 565, 652, 727, 783, 792, 802, 892, 913, 939, 951, 979, 1000, 1004, 1041, 1069, 1097, 1104, 1177, 1206, 1208, 1239, 1254, 1258, 1268, 1274, 1283, 1296, 1353, 1410, 1452, 1483, 1492, 1517, 1704, 1777, 2687, 2942, 3056, 3059, 3071, 3081, 3119, 3123, 3130, 3136, 3137, 3157
Zero-point energy: 4.943 eV
Entropy at 298.15 K (vibrations below 60 cm^-1 counted as 60): 440.3 J/(mol K)
Rotational constants (GHz): 1.975, 0.528, 0.468